Geometry, computed (isolated molecules, Å, at the energy minimum)

N#CCO[C@@]12CC[C@@H]3CNCCC[C@@]31[C@H](N)NCO2, C13H22N4O2

41
N#CCO[C@@]12CC[C@@H]3CNCCC[C@@]31[C@H](N)NCO2 C13H22N4O2
C -1.634 0.443 -4.221
H 0.992 1.625 2.365
C 0.548 1.487 -0.375
H 0.653 1.399 -1.457
H 2.229 2.613 -0.386
H 2.552 -2.320 0.333
H 1.656 -1.163 3.353
C -0.342 0.099 1.626
H -0.079 -2.628 -1.558
H 2.378 1.205 0.473
H -2.335 -1.979 -1.107
O -2.248 0.787 -0.450
C 0.690 0.616 2.632
C -0.213 -2.246 -0.547
H -2.011 -1.672 0.587
H 0.200 0.665 3.608
C 1.930 -0.253 2.799
N 1.760 1.978 0.243
C 0.047 0.112 0.128
H -0.597 2.654 0.841
C -1.597 -1.581 -0.413
C -1.894 -0.316 -2.992
C -1.246 -0.138 -0.702
H -1.682 2.225 -1.826
H -0.604 -0.925 1.905
H -2.546 2.792 -0.375
C 0.860 -1.150 -0.239
H -1.258 0.678 1.749
H 2.659 0.288 3.403
H -1.952 -1.377 -3.248
H 1.422 -0.933 -1.149
N 2.569 -0.610 1.530
O -0.847 -0.056 -2.086
N -0.514 2.476 -0.151
H -0.114 -3.093 0.132
N -1.441 1.036 -5.193
H 3.504 -0.937 1.726
H 1.287 -2.278 1.547
C 1.836 -1.659 0.824
H -2.856 0.001 -2.585
C -1.765 2.135 -0.743

Rotational constants (GHz): 0.696, 0.299, 0.269

N#CCO[C@@]12CC[C@@H]3CNCCC[C@]31[C@H](N)NCO2, C13H22N4O2

41
N#CCO[C@@]12CC[C@@H]3CNCCC[C@]31[C@H](N)NCO2 C13H22N4O2
C 1.255 1.161 1.285
H -0.682 -2.856 -0.969
H 2.489 1.064 -3.295
H -2.686 2.078 -0.224
H 1.536 -3.483 -1.141
C -1.220 -0.052 -1.325
H 2.206 -0.771 1.170
C -0.572 -1.547 0.592
H -0.423 -0.977 2.539
H -0.275 1.873 -0.026
N 3.794 2.989 -1.178
H -3.224 0.966 2.108
N 0.034 -1.632 1.919
H -1.334 2.388 1.917
C 2.083 0.105 0.542
C -0.241 -0.220 -0.151
C 1.226 -0.271 -0.665
H -3.244 0.289 -1.891
H -3.096 -0.913 -0.629
C 2.606 0.889 -2.227
O 1.321 0.713 -1.681
H 1.258 0.957 2.355
H 3.070 0.456 0.248
H -0.936 0.852 -1.861
H -4.138 1.162 0.148
H -1.075 -0.872 -2.034
H -0.165 -2.559 2.277
H 1.662 2.160 1.139
C -0.180 1.069 0.707
C -1.262 1.302 1.760
C -3.052 1.089 0.083
C -2.704 0.046 -0.972
N -2.547 0.710 1.404
O 1.584 -1.481 -1.291
C 1.270 -2.638 -0.513
H -0.959 0.879 2.721
H -1.656 -1.623 0.648
C 3.282 2.061 -1.641
N -0.110 -2.719 -0.147
H 1.875 -2.649 0.392
H 3.228 0.004 -2.094

Rotational constants (GHz): 0.561, 0.344, 0.292

N#C[C@@H]1C[C@@H]1N, C4H6N2

12
N#C[C@@H]1C[C@@H]1N C4H6N2
C -0.591 0.402 0.689
H 0.807 1.621 -0.504
H -1.534 1.108 -1.199
H 2.212 -0.335 0.034
N -0.435 -1.819 2.015
N 1.488 -0.363 -0.672
C -0.930 0.314 -0.790
C 0.471 0.599 -0.400
H -1.142 -0.673 -1.175
H 1.114 -1.303 -0.676
H -0.929 1.266 1.239
C -0.532 -0.818 1.440

Rotational constants (GHz): 6.272, 3.053, 2.375

O=C(CS)NCCc1ccccc1, C10H13NOS

26
O=C(CS)NCCc1ccccc1 C10H13NOS
C -1.159 1.332 1.757
C 0.932 0.619 0.760
C -0.214 0.341 1.504
C 1.112 1.915 0.273
H -1.998 -2.819 -1.983
C -0.336 -2.137 -0.836
H 2.165 -0.172 -1.705
H 2.933 -0.135 0.585
C 0.170 2.907 0.519
H -2.333 -2.557 -0.279
C -0.972 2.617 1.260
H -0.363 -0.661 1.888
H 2.000 2.149 -0.301
H -2.038 1.101 2.344
H 2.345 -1.847 -1.179
H -1.703 3.388 1.455
H -0.119 -0.420 -1.855
H 0.328 3.906 0.137
C 1.908 -0.474 0.428
H -2.305 0.089 -0.500
S -2.571 -0.567 -1.638
O 0.138 -3.000 -0.114
C -1.827 -2.143 -1.146
H 1.734 -1.330 1.077
C 1.773 -0.932 -1.032
N 0.397 -1.168 -1.420

Rotational constants (GHz): 0.919, 0.581, 0.437

CC(C)(C[Si](C)(C)C)O/N=C/[C@@H](O)C[C@H]1N[C@H](Br)C[C@@H]1O, C14H29BrN2O3Si

50
CC(C)(C[Si](C)(C)C)O/N=C/[C@@H](O)C[C@H]1N[C@H](Br)C[C@@H]1O C14H29BrN2O3Si
C -1.402 -1.505 -1.453
H -3.555 -1.451 -1.447
O 2.370 -2.832 1.186
H -0.477 -0.984 -3.319
H 3.488 -0.576 0.492
H -0.185 0.191 -2.037
H -1.906 2.876 -0.066
C 0.366 -1.539 1.543
H -0.277 -0.908 2.150
H 1.290 0.221 -0.024
H 1.503 -2.527 3.016
H -2.960 -0.109 1.575
H 2.646 2.872 2.053
H -4.072 2.011 -2.658
H 5.093 1.147 0.032
C 3.967 1.206 1.605
N 1.846 0.764 0.618
H 1.784 -2.984 0.436
O 5.227 1.074 0.984
H -4.594 -0.237 0.928
N 0.055 -1.868 0.354
H -0.814 1.495 0.049
H -1.170 2.225 -1.528
C 2.244 2.015 0.164
C 3.225 2.492 1.208
H -2.280 -3.441 -1.123
H -1.794 -3.133 -2.796
H 3.488 -1.176 2.883
C -2.724 -0.777 -1.685
Br 3.264 1.906 -1.653
C -3.715 0.408 0.985
H -0.567 -3.496 -1.575
H 3.903 3.265 0.864
C -1.595 1.952 -0.560
H -4.006 1.317 1.515
H -2.811 -0.562 -2.753
Si -3.073 0.815 -0.721
H 1.431 2.669 -0.122
C 2.581 -0.783 2.421
C -4.416 1.709 -1.668
C 2.989 0.063 1.225
O -1.162 -1.318 -0.029
H -4.733 2.608 -1.137
C 1.692 -1.983 2.083
H 2.074 -0.154 3.159
H 0.675 -1.360 -2.038
C -0.275 -0.873 -2.254
H 4.177 1.189 2.672
C -1.514 -2.990 -1.753
H -5.296 1.077 -1.801

Rotational constants (GHz): 0.296, 0.142, 0.120

CC(C)(C[Si](C)(C)C)O/N=C\[C@@H](O)C[C@@H]1N[C@@H](Br)C[C@@H]1O, C14H29BrN2O3Si

50
CC(C)(C[Si](C)(C)C)O/N=C\[C@@H](O)C[C@@H]1N[C@@H](Br)C[C@@H]1O C14H29BrN2O3Si
C -0.962 4.675 -3.935
H 1.215 -4.662 -1.364
C 0.120 5.630 -3.482
C -0.011 2.199 -0.058
H -1.612 -2.648 2.785
H 1.009 5.859 -1.659
C 0.516 -5.114 -0.659
H 2.429 -4.065 2.696
O -0.019 -0.181 1.126
H 0.770 -6.171 -0.572
H -1.666 -4.922 1.810
O -0.873 1.398 -0.863
N -0.323 0.861 2.007
H -1.931 5.151 -3.780
H -0.785 0.496 -0.529
H -0.494 2.596 -3.449
H -1.231 3.958 -0.252
H 0.729 -0.704 3.619
C -0.302 1.988 1.406
H -0.868 4.389 -4.977
C 0.237 -2.447 0.666
H 2.555 -5.558 1.772
H -2.226 -1.607 1.495
H -1.747 -0.906 3.048
Br 1.854 5.173 -4.499
C 2.319 -4.495 1.701
C -0.097 -1.482 1.793
H 0.444 4.251 0.206
H 0.001 6.673 -3.744
H -2.101 2.462 -1.911
H -0.484 -5.045 -1.092
C -0.201 3.653 -0.443
H 1.122 3.483 -2.126
Si 0.598 -4.271 1.005
H 3.066 -4.034 1.053
H -0.571 -4.679 3.173
O -2.167 3.258 -2.453
H -0.572 -2.411 -0.071
H 1.028 1.903 -0.245
C -0.871 3.493 -2.959
N 0.235 5.395 -2.111
H 1.933 -1.406 2.522
C 0.923 -1.512 2.917
H -0.525 2.835 2.043
C -0.642 -5.068 2.156
H -0.457 -6.143 2.203
H 0.856 -2.457 3.455
C -1.511 -1.673 2.315
H 1.129 -2.068 0.153
C 0.158 3.951 -1.887

Rotational constants (GHz): 0.430, 0.067, 0.063